## Torsional profiles, computed (isolated molecules, the rest relaxed at each angle, atoms numbered as in the SMILES, hydrogens last, from a machine-learned potential, ±0.4 kJ/mol)

### FC(F)(F)[C@@H]1CS1

F1-C2-C5-C6 angle (degrees): energy (kJ/mol)
0: 7.2
15: 2.2
30: 0.0
45: 1.4
60: 5.8
75: 11.3
90: 14.5
105: 13.1
120: 7.9
135: 2.6
150: 0.1
165: 1.1
180: 5.2
195: 10.8
210: 14.5
225: 13.0
240: 7.5
255: 2.3
270: 0.0
285: 1.4
300: 5.9
315: 11.5
330: 14.6
345: 12.7

### CCn1ccc(=O)cc1

C1-C2-N3-C4 angle (degrees): energy (kJ/mol)
0: 9.0
15: 8.6
30: 7.6
45: 5.9
60: 2.7
75: 0.4
90: 0.0
105: 0.9
120: 2.6
135: 4.8
150: 6.8
165: 8.3
180: 9.0
195: 8.3
210: 6.8
225: 4.8
240: 2.6
255: 0.9
270: 0.0
285: 0.4
300: 2.7
315: 5.9
330: 7.6
345: 8.6

### C=NC(=O)CC#CC

C1-N2-C3-O4 angle (degrees): energy (kJ/mol)
0: 4.7
15: 3.6
30: 1.3
45: 0.0
60: 0.4
75: 1.8
90: 3.7
105: 6.0
120: 9.7
135: 15.0
150: 21.3
165: 26.1
180: 27.9
195: 26.1
210: 21.3
225: 15.0
240: 9.7
255: 6.0
270: 3.7
285: 1.8
300: 0.4
315: 0.0
330: 1.3
345: 3.6

### C[S@@](=O)[C@@H](F)Cl

C1-S2-C4-F5 angle (degrees): energy (kJ/mol)
0: 13.8
15: 13.5
30: 10.0
45: 5.8
60: 3.9
75: 5.8
90: 10.9
105: 16.3
120: 18.2
135: 15.7
150: 10.9
165: 7.3
180: 7.4
195: 11.9
210: 19.3
225: 26.4
240: 29.3
255: 26.0
270: 17.8
285: 8.2
300: 1.4
315: 0.0
330: 3.9
345: 9.9

### C[C@@H](F)[N+](=O)[O-]

C1-C2-N4-O5 angle (degrees): energy (kJ/mol)
0: 7.7
15: 7.1
30: 5.7
45: 3.5
60: 1.1
75: 0.0
90: 0.4
105: 1.8
120: 3.6
135: 5.5
150: 7.0
165: 7.7
180: 7.6
195: 6.9
210: 5.4
225: 3.2
240: 1.1
255: 0.0
270: 0.3
285: 1.5
300: 3.5
315: 5.6
330: 7.1
345: 7.7